Computed tautomers (gas phase, 298.15 K, ±2 kJ/mol)

tautomer A	tautomer B	ΔH (A to B) (kJ/mol)	ΔG (A to B) (kJ/mol)
CC(C)CC(=O)OCBr	CC(C)C=C(O)OCBr	108	107
CC(C)CC(=O)OCC(=O)O	CC(C)CC(=O)OC=C(O)O	105	106
CC(C)CC(=O)OCC(=O)O	CC(C)C=C(O)OC=C(O)O	222	219
CC(C)CC(=O)OCC(=O)O	CC(C)C=C(O)OCC(=O)O	111	111
CC(C)CC(=O)OCC(C)(C)C	CC(C)C=C(O)OCC(C)(C)C	118	118
CC(C)CC(=O)OCC(N)=O	CC(C)C=C(O)OCC(=N)O	158	158
CC(C)CC(=O)OCC(N)=O	CC(C)CC(=O)OCC(=N)O	49	51
CC(C)CC(=O)OCC(N)=O	CC(C)CC(=O)OC=C(N)O	103	103
CC(C)CC(=O)OCC(N)=O	CC(C)C=C(O)OC=C(N)O	217	216
CC(C)CC(=O)OCC=O	CC(C)C=C(O)OC=CO	146	143
CC(C)CC(=O)OCC=O	CC(C)C=C(O)OCC=O	110	108
CC(C)CC(=O)OCC=O	CC(C)CC(=O)OC=CO	30	28
CC(C)CC(=O)OCF	CC(C)C=C(O)OCF	105	104
CC(C)CC(=O)OCN	CC(C)C=C(O)OCN	107	106
CC(C)CC(=O)OCS	CC(C)C=C(O)OCS	119	118